Conformers, computed (gas phase, atoms numbered as in the SMILES, hydrogens last, machine-learned potential, ±0.4 kJ/mol):

CO/C(CC(F)F)=N/CC(N)=O:

conformer: shape, energy above the lowest (kJ/mol)
- 1: C1-O2-C3-C4 178°; O2-C3-C4-C5 -72°; C3-C4-C5-F6 -63°; C3-N8-C9-C10 175°; N8-C9-C10-N11 3°, 0.0
- 2: C1-O2-C3-C4 -179°; O2-C3-C4-C5 59°; C3-C4-C5-F6 180°; C3-N8-C9-C10 -177°; N8-C9-C10-N11 -3°, 0.3
- 3: C1-O2-C3-C4 -178°; O2-C3-C4-C5 94°; C3-C4-C5-F6 -63°; C3-N8-C9-C10 179°; N8-C9-C10-N11 1°, 5.6
- 4: C1-O2-C3-C4 -178°; O2-C3-C4-C5 86°; C3-C4-C5-F6 58°; C3-N8-C9-C10 178°; N8-C9-C10-N11 -2°, 5.9

C=C[C@@]12CNCC[C@@H]1SCCN[C@@H]2CC(C)C:

- 1: C1-C2-C3-C4 14°; N12-C13-C14-C15 62°; C13-C14-C15-C16 -170°; C2 on C3 axial; C13 on C3 equatorial; S9 on C8 axial, 0.0
- 2: C1-C2-C3-C4 180°; N12-C13-C14-C15 88°; C13-C14-C15-C16 67°; C2 on C3 axial; C13 on C3 equatorial; S9 on C8 axial, 8.2
- 3: C1-C2-C3-C4 -8°; N12-C13-C14-C15 91°; C13-C14-C15-C16 69°; C2 on C3 axial; C13 on C3 equatorial; S9 on C8 axial, 10.3
- 4: C1-C2-C3-C4 -118°; N12-C13-C14-C15 63°; C13-C14-C15-C16 -169°; C2 on C3 equatorial; C13 on C3 axial; S9 on C8 equatorial, 10.7
- 5: C1-C2-C3-C4 14°; N12-C13-C14-C15 -72°; C13-C14-C15-C16 -179°; C2 on C3 axial; C13 on C3 equatorial; S9 on C8 axial, 14.9

C=C[C@@]12CNCC[C@@H]1SCCN[C@H]2CC(C)C:

- 1: C1-C2-C3-C4 35°; N12-C13-C14-C15 -57°; C13-C14-C15-C16 172°; C2 on C3 equatorial; C13 on C3 axial; S9 on C8 equatorial, 0.0
- 2: C1-C2-C3-C4 -6°; N12-C13-C14-C15 -71°; C13-C14-C15-C16 171°, 11.4
- 3: C1-C2-C3-C4 10°; N12-C13-C14-C15 -58°; C13-C14-C15-C16 -67°, 15.0
- 4: C1-C2-C3-C4 6°; N12-C13-C14-C15 -62°; C13-C14-C15-C16 94°; C2 on C3 equatorial; C13 on C3 axial; S9 on C8 equatorial, 16.2
- 5: C1-C2-C3-C4 32°; N12-C13-C14-C15 -67°; C13-C14-C15-C16 79°; C2 on C3 axial; C13 on C3 equatorial; S9 on C8 axial, 21.5

C=C[C@@]12CNCC[C@H]1SCCN[C@H]2CC(C)C:

- 1: C1-C2-C3-C4 32°; N12-C13-C14-C15 -56°; C13-C14-C15-C16 171°; C2 on C3 axial; C13 on C3 equatorial; S9 on C8 equatorial, 0.0
- 2: C1-C2-C3-C4 5°; N12-C13-C14-C15 -60°; C13-C14-C15-C16 -60°; C2 on C3 axial; C13 on C3 equatorial; S9 on C8 equatorial, 11.8
- 3: C1-C2-C3-C4 33°; N12-C13-C14-C15 -74°; C13-C14-C15-C16 70°; C2 on C3 axial; C13 on C3 equatorial; S9 on C8 equatorial, 12.3
- 4: C1-C2-C3-C4 34°; N12-C13-C14-C15 -61°; C13-C14-C15-C16 -50°; C2 on C3 axial; C13 on C3 equatorial; S9 on C8 equatorial, 13.1
- 5: C1-C2-C3-C4 -134°; N12-C13-C14-C15 -64°; C13-C14-C15-C16 -52°; C2 on C3 axial; C13 on C3 equatorial; S9 on C8 equatorial, 16.7

N[C@@H]1CC[C@@H](c2ccc(Cl)cc2)C1:

- 1: H14-N1-C2-C3 -65°; C4-C5-C6-C7 -129°, 0.0
- 2: H14-N1-C2-C3 -65°; C4-C5-C6-C7 135°, 3.5
- 3: H14-N1-C2-C3 -176°; C4-C5-C6-C7 173°, 3.6
- 4: H14-N1-C2-C3 -63°; C4-C5-C6-C7 -110°, 4.1
- 5: H14-N1-C2-C3 174°; C4-C5-C6-C7 52°, 6.1

N[C@@H]1CC[C@H](c2ccc(Cl)cc2)C1:

- 1: H14-N1-C2-C3 178°; C4-C5-C6-C7 117°, 0.0
- 2: H14-N1-C2-C3 -64°; C4-C5-C6-C7 126°, 6.3
- 3: H14-N1-C2-C3 180°; C4-C5-C6-C7 -51°, 7.0
- 4: H14-N1-C2-C3 -178°; C4-C5-C6-C7 51°, 9.1
- 5: H14-N1-C2-C3 57°; C4-C5-C6-C7 115°, 10.1